**Computed bond lengths and angles (isolated molecules, atoms numbered as in the SMILES, hydrogens last)**

**CN(C(=O)N[C@@]12OCC[C@]1(NN)[C@@H](N(C)C)C[C@H]2P(C)C)C1CC1**

| bond | length (Å) |
| --- | --- |
| C1-N2 | 1.454 |
| N2-C3 | 1.380 |
| C3=O4 | 1.222 |
| C3-N5 | 1.378 |
| N5-C6 | 1.440 |
| C6-O7 | 1.420 |
| O7-C8 | 1.422 |
| C8-C9 | 1.517 |
| C9-C10 | 1.532 |
| C10-N11 | 1.454 |
| N11-N12 | 1.425 |
| C10-C13 | 1.558 |
| C13-N14 | 1.457 |
| N14-C15 | 1.457 |
| N14-C16 | 1.455 |
| C13-C17 | 1.531 |
| C17-C18 | 1.524 |
| C18-P19 | 1.847 |
| P19-C20 | 1.834 |
| P19-C21 | 1.835 |
| N2-C22 | 1.430 |
| C22-C23 | 1.507 |
| C23-C24 | 1.499 |
| C10-C6 | 1.593 |
| C24-C22 | 1.499 |
| C18-C6 | 1.550 |

| angle | value (degrees) |
| --- | --- |
| C1-N2-C3 | 116.1 |
| C1-N2-C22 | 117.3 |
| C3-N2-C22 | 121.4 |
| N2-C3-O4 | 121.9 |
| N2-C3-N5 | 115.1 |
| O4-C3-N5 | 123.0 |
| C3-N5-C6 | 122.3 |
| N5-C6-O7 | 108.6 |
| N5-C6-C10 | 114.3 |
| N5-C6-C18 | 111.2 |
| O7-C6-C10 | 107.3 |
| O7-C6-C18 | 109.7 |
| C10-C6-C18 | 105.5 |
| C6-O7-C8 | 108.2 |

**CN(C)[C@@H]1C[C@@H](P(C)C)CO1**

| bond | length (Å) |
| --- | --- |
| C1-N2 | 1.456 |
| N2-C3 | 1.454 |
| N2-C4 | 1.435 |
| C4-C5 | 1.536 |
| C5-C6 | 1.530 |
| C6-P7 | 1.841 |
| P7-C8 | 1.838 |
| P7-C9 | 1.837 |
| C6-C10 | 1.524 |
| C10-O11 | 1.419 |
| O11-C4 | 1.442 |

| angle | value (degrees) |
| --- | --- |
| C1-N2-C3 | 110.3 |
| C1-N2-C4 | 111.3 |
| C3-N2-C4 | 114.0 |
| N2-C4-C5 | 114.3 |
| N2-C4-O11 | 111.7 |
| C5-C4-O11 | 105.7 |
| C4-C5-C6 | 104.7 |
| C5-C6-P7 | 113.2 |
| C5-C6-C10 | 100.7 |
| P7-C6-C10 | 113.6 |
| C6-P7-C8 | 99.3 |
| C6-P7-C9 | 98.9 |
| C8-P7-C9 | 99.0 |
| C6-C10-O11 | 105.7 |

**CN(C)[C@@H]1C[C@@H](S)[C@@H]2[C@H](F)[C@@H](Br)N[C@@]2(CCO)CO1**

| bond | length (Å) |
| --- | --- |
| C1-N2 | 1.455 |
| N2-C3 | 1.457 |
| N2-C4 | 1.431 |
| C4-C5 | 1.529 |
| C5-C6 | 1.544 |
| C6-S7 | 1.827 |
| C6-C8 | 1.523 |
| C8-C9 | 1.518 |
| C9-F10 | 1.390 |
| C9-C11 | 1.519 |
| C11-Br12 | 2.019 |
| C11-N13 | 1.410 |
| N13-C14 | 1.484 |
| C14-C15 | 1.537 |
| C15-C16 | 1.524 |
| C16-O17 | 1.416 |
| C14-C18 | 1.532 |
| C18-O19 | 1.407 |
| O19-C4 | 1.443 |
| C14-C8 | 1.548 |

| angle | value (degrees) |
| --- | --- |
| C1-N2-C3 | 110.6 |
| C1-N2-C4 | 111.7 |
| C3-N2-C4 | 114.2 |
| N2-C4-C5 | 111.6 |
| N2-C4-O19 | 109.5 |
| C5-C4-O19 | 110.3 |
| C4-C5-C6 | 115.2 |
| C5-C6-S7 | 111.7 |
| C5-C6-C8 | 113.6 |
| S7-C6-C8 | 109.7 |
| C6-C8-C9 | 116.9 |
| C6-C8-C14 | 117.3 |
| C9-C8-C14 | 103.9 |
| C8-C9-F10 | 110.8 |

**CN(C)[C@@H]1C[C@@H](S)[C@H]2[C@@H](F)[C@H](Br)N[C@@]2(CCO)CO1**

| bond | length (Å) |
| --- | --- |
| C1-N2 | 1.454 |
| N2-C3 | 1.455 |
| N2-C4 | 1.430 |
| C4-C5 | 1.537 |
| C5-C6 | 1.534 |
| C6-S7 | 1.828 |
| C6-C8 | 1.535 |
| C8-C9 | 1.525 |
| C9-F10 | 1.397 |
| C9-C11 | 1.515 |
| C11-Br12 | 2.132 |
| C11-N13 | 1.369 |
| N13-C14 | 1.470 |
| C14-C15 | 1.532 |
| C15-C16 | 1.517 |
| C16-O17 | 1.425 |
| C14-C18 | 1.531 |
| C18-O19 | 1.412 |
| O19-C4 | 1.434 |
| C14-C8 | 1.545 |

| angle | value (degrees) |
| --- | --- |
| C1-N2-C3 | 111.0 |
| C1-N2-C4 | 114.8 |
| C3-N2-C4 | 111.9 |
| N2-C4-C5 | 112.5 |
| N2-C4-O19 | 109.5 |
| C5-C4-O19 | 111.8 |
| C4-C5-C6 | 115.6 |
| C5-C6-S7 | 109.8 |
| C5-C6-C8 | 118.4 |
| S7-C6-C8 | 109.4 |
| C6-C8-C9 | 118.1 |
| C6-C8-C14 | 117.7 |
| C9-C8-C14 | 104.2 |
| C8-C9-F10 | 112.3 |

**CN(C)[C@@H]1C[C@H]([N+](=O)[O-])[C@H](Br)CS1**

| bond | length (Å) |
| --- | --- |
| C1-N2 | 1.454 |
| N2-C3 | 1.455 |
| N2-C4 | 1.434 |
| C4-C5 | 1.525 |
| C5-C6 | 1.514 |
| C6-N7 | 1.510 |
| N7=O8 | 1.222 |
| N7-O9 | 1.217 |
| C6-C10 | 1.522 |
| C10-Br11 | 1.945 |
| C10-C12 | 1.519 |
| C12-S13 | 1.802 |
| S13-C4 | 1.859 |

| angle | value (degrees) |
| --- | --- |
| C1-N2-C3 | 110.9 |
| C1-N2-C4 | 112.5 |
| C3-N2-C4 | 115.0 |
| N2-C4-C5 | 112.1 |
| N2-C4-S13 | 112.9 |
| C5-C4-S13 | 110.0 |
| C4-C5-C6 | 110.4 |
| C5-C6-N7 | 111.6 |
| C5-C6-C10 | 115.4 |
| N7-C6-C10 | 108.6 |
| C6-N7-O8 | 115.8 |
| C6-N7-O9 | 118.6 |
| O8-N7-O9 | 125.6 |
| C6-C10-Br11 | 111.1 |

**CN(C)[C@@H]1C[C@@H]1C[C@@]12CCC[C@H]1[C@@](/C=N\O)(/C=N/O)NCS2**

| bond | length (Å) |
| --- | --- |
| C1-N2 | 1.453 |
| N2-C3 | 1.452 |
| N2-C4 | 1.433 |
| C4-C5 | 1.497 |
| C5-C6 | 1.509 |
| C6-C7 | 1.507 |
| C7-C8 | 1.542 |
| C8-C9 | 1.531 |
| C9-C10 | 1.541 |
| C10-C11 | 1.552 |
| C11-C12 | 1.536 |
| C12-C13 | 1.548 |
| C13-C14 | 1.524 |
| C14=N15 | 1.276 |
| N15-O16 | 1.405 |
| C13-C17 | 1.510 |
| C17=N18 | 1.270 |
| N18-O19 | 1.405 |
| C13-N20 | 1.465 |
| N20-C21 | 1.444 |
| C21-S22 | 1.836 |
| C6-C4 | 1.508 |
| C12-C8 | 1.544 |
| S22-C8 | 1.817 |

| angle | value (degrees) |
| --- | --- |
| C1-N2-C3 | 110.7 |
| C1-N2-C4 | 110.6 |
| C3-N2-C4 | 110.6 |
| N2-C4-C5 | 117.6 |
| N2-C4-C6 | 119.1 |
| C5-C4-C6 | 60.3 |
| C4-C5-C6 | 60.2 |
| C5-C6-C7 | 121.2 |
| C5-C6-C4 | 59.5 |
| C7-C6-C4 | 120.0 |
| C6-C7-C8 | 115.6 |
| C7-C8-C9 | 111.4 |
| C7-C8-C12 | 113.5 |
| C7-C8-S22 | 112.0 |